## Electron affinities of radicals, computed (isolated molecules, 298.15 K, ±0.02 eV)

radical	anion	electron affinity (eV)
N#Cc1nc([NH])co1	N#Cc1nc([NH-])co1	2.122